**Vibrations, calculated (gas phase, harmonic)**

NC[C@H](CC1CC1)C1CC1, C9H17N

Frequencies (harmonic, cm-1): 41, 69, 100, 125, 143, 193, 252, 268, 312, 328, 369, 422, 464, 558, 765, 780, 803, 821, 831, 840, 856, 875, 932, 938, 943, 992, 997, 1037, 1050, 1052, 1073, 1077, 1086, 1114, 1138, 1142, 1153, 1184, 1203, 1205, 1223, 1229, 1236, 1260, 1289, 1319, 1353, 1363, 1423, 1435, 1439, 1473, 1474, 1488, 1514, 1518, 1519, 1653, 2954, 3010, 3022, 3056, 3077, 3132, 3138, 3139, 3145, 3145, 3164, 3225, 3225, 3238, 3239, 3509, 3594
Zero-point energy: 155.5 kcal/mol
Entropy at 298.15 K (vibrations below 60 cm^-1 counted as 60): 432.8 J/(mol K)
Rotational constants (GHz): 1.928, 0.787, 0.629

NC[C@H](CC1CC1)C1CCC1, C10H19N

Frequencies (harmonic, cm-1): 52, 65, 90, 112, 116, 157, 194, 237, 272, 296, 326, 374, 408, 477, 582, 644, 764, 776, 788, 801, 835, 845, 866, 896, 909, 918, 940, 963, 964, 990, 1013, 1047, 1051, 1063, 1076, 1096, 1113, 1139, 1156, 1191, 1201, 1207, 1223, 1227, 1236, 1257, 1259, 1266, 1272, 1295, 1296, 1343, 1357, 1387, 1399, 1418, 1430, 1472, 1482, 1490, 1492, 1496, 1517, 1518, 1660, 2981, 3008, 3027, 3045, 3048, 3048, 3051, 3067, 3094, 3107, 3112, 3129, 3138, 3142, 3147, 3224, 3237, 3507, 3594
Zero-point energy: 173.7 kcal/mol
Entropy at 298.15 K (vibrations below 60 cm^-1 counted as 60): 453.9 J/(mol K)
Rotational constants (GHz): 1.969, 0.599, 0.498

NC[C@H](CC1CC1)OC(F)(F)F, C7H12F3NO

Frequencies (harmonic, cm-1): 38, 50, 73, 96, 126, 134, 185, 215, 286, 298, 332, 390, 435, 447, 456, 562, 596, 634, 683, 780, 809, 820, 842, 862, 884, 932, 946, 995, 1037, 1039, 1052, 1077, 1121, 1138, 1148, 1175, 1180, 1202, 1206, 1231, 1260, 1284, 1298, 1320, 1372, 1398, 1407, 1430, 1438, 1471, 1477, 1489, 1521, 1670, 3027, 3046, 3061, 3076, 3098, 3139, 3146, 3183, 3227, 3241, 3512, 3597
Zero-point energy: 122.5 kcal/mol
Entropy at 298.15 K (vibrations below 60 cm^-1 counted as 60): 464.4 J/(mol K)
Rotational constants (GHz): 1.179, 0.677, 0.496

NC[C@H](CC1CC1)c1ccc(C(F)(F)F)cc1, C13H16F3N

Frequencies (harmonic, cm-1): 6, 28, 33, 57, 78, 95, 124, 150, 157, 212, 223, 249, 276, 302, 355, 396, 404, 413, 428, 477, 492, 542, 585, 614, 644, 650, 752, 764, 783, 809, 811, 839, 845, 855, 856, 918, 924, 954, 974, 991, 1001, 1014, 1037, 1046, 1075, 1090, 1097, 1112, 1123, 1141, 1163, 1175, 1179, 1204, 1204, 1206, 1226, 1231, 1255, 1308, 1324, 1334, 1346, 1359, 1365, 1383, 1422, 1428, 1452, 1473, 1496, 1513, 1518, 1559, 1628, 1660, 1667, 2992, 3009, 3025, 3065, 3086, 3137, 3145, 3156, 3180, 3182, 3206, 3210, 3225, 3238, 3503, 3590
Zero-point energy: 169.9 kcal/mol
Entropy at 298.15 K (vibrations below 60 cm^-1 counted as 60): 545.6 J/(mol K)
Rotational constants (GHz): 0.826, 0.212, 0.190

NC[C@H](CC1CC1)c1ccc(Cl)cc1, C12H16ClN

Frequencies (harmonic, cm-1): 30, 44, 57, 86, 113, 136, 174, 193, 234, 273, 312, 320, 343, 379, 415, 419, 481, 509, 577, 632, 646, 735, 776, 781, 813, 836, 842, 844, 859, 896, 936, 962, 973, 982, 1018, 1034, 1041, 1053, 1074, 1076, 1115, 1119, 1127, 1137, 1155, 1179, 1197, 1200, 1227, 1232, 1257, 1272, 1310, 1327, 1332, 1357, 1392, 1425, 1429, 1444, 1473, 1488, 1517, 1519, 1530, 1620, 1644, 1658, 2968, 3012, 3037, 3056, 3072, 3141, 3144, 3149, 3173, 3182, 3209, 3211, 3227, 3240, 3499, 3587
Zero-point energy: 160.8 kcal/mol
Entropy at 298.15 K (vibrations below 60 cm^-1 counted as 60): 495.6 J/(mol K)
Rotational constants (GHz): 0.813, 0.380, 0.291

NC[C@H](CC1CCC1)[C@@H]1CO1, C9H17NO

Frequencies (harmonic, cm-1): 45, 61, 77, 103, 123, 162, 206, 244, 273, 308, 320, 393, 441, 500, 607, 634, 772, 788, 804, 851, 855, 882, 906, 928, 938, 953, 965, 978, 991, 1030, 1074, 1091, 1101, 1135, 1145, 1155, 1174, 1188, 1205, 1214, 1240, 1257, 1261, 1270, 1273, 1281, 1286, 1299, 1328, 1356, 1376, 1406, 1427, 1464, 1483, 1490, 1500, 1517, 1519, 1534, 1662, 2992, 3018, 3026, 3031, 3048, 3054, 3066, 3066, 3068, 3106, 3108, 3113, 3130, 3149, 3200, 3508, 3592
Zero-point energy: 158.9 kcal/mol
Entropy at 298.15 K (vibrations below 60 cm^-1 counted as 60): 452.0 J/(mol K)
Rotational constants (GHz): 1.692, 0.614, 0.517